Calculated geometry and vibrations of C[C@@H]1CCC[C@@H]2CC[C@@H](Cl)C[C@H]2C1, C12H21Cl (gas phase, Å, at the energy minimum):

34
C[C@@H]1CCC[C@@H]2CC[C@@H](Cl)C[C@H]2C1
H 0.043 0.005 4.112
H 1.164 2.623 -1.472
H -1.875 0.975 1.184
H -1.956 -0.564 0.370
H -1.117 1.171 3.468
H -0.889 -2.666 0.508
C 1.062 -0.017 -2.218
C 0.224 2.285 -1.909
C -0.717 1.801 -0.827
H -1.656 -1.068 2.619
C 0.815 -1.792 -0.511
C -0.315 0.483 3.199
C 0.303 -1.606 1.975
C 0.485 1.200 -2.930
H 1.279 -1.109 1.952
Cl -0.468 3.738 -2.709
H 0.653 -3.407 0.862
C -1.274 0.107 0.899
H 0.718 0.833 0.441
H 1.257 -0.811 -2.941
C 0.152 -0.550 -1.109
H -1.682 1.568 -1.288
H 1.165 1.563 -3.700
H -0.893 2.600 -0.105
H 0.322 -2.255 2.853
H 2.029 0.247 -1.777
H -0.458 0.942 -3.417
H 0.896 -2.531 -1.312
C -0.789 -0.557 2.190
C 0.163 -2.444 0.706
C -0.197 0.555 -0.099
H 1.844 -1.531 -0.236
H -0.797 -0.857 -1.570
H 0.509 1.069 2.789

Harmonic vibrations (cm^-1): 62, 84, 117, 138, 193, 234, 244, 273, 284, 321, 329, 355, 367, 397, 444, 450, 484, 503, 521, 598, 758, 771, 791, 836, 861, 879, 902, 931, 943, 972, 977, 994, 1006, 1030, 1047, 1066, 1085, 1096, 1106, 1131, 1140, 1154, 1180, 1188, 1216, 1231, 1250, 1260, 1267, 1286, 1300, 1312, 1318, 1337, 1342, 1352, 1373, 1376, 1378, 1386, 1393, 1396, 1401, 1404, 1412, 1418, 1482, 1485, 1490, 1494, 1501, 1502, 1504, 1506, 1511, 2978, 2994, 3003, 3007, 3013, 3014, 3021, 3024, 3025, 3026, 3040, 3053, 3055, 3064, 3069, 3071, 3072, 3087, 3096, 3102, 3106
Zero-point energy: 195.9 kcal/mol
Entropy at 298.15 K (vibrations below 60 cm^-1 counted as 60): 460.1 J/(mol K)
Rotational constants (GHz): 1.232, 0.395, 0.319